## Reaction enthalpies from bond strengths (calculated, isolated molecules, 298.15 K, bond dissociation enthalpies in kJ/mol, from a machine-learned potential, ±2 kJ/mol)

COCCC(=O)OC(C)=O + F (hydrogen fluoride) -> CC(=O)F + COCCC(=O)O; broken C-O in COCCC(=O)OC(C)=O 378, F-H in F (hydrogen fluoride) 570; formed C-F in CC(=O)F 509, O-H in COCCC(=O)O 459; ΔH 948 - 968 = -20 kJ/mol

NC(=O)C1CC(C(F)(F)F)C(=O)O1 + [H][H] (hydrogen) -> O=C1OCCC1C(F)(F)F + NC=O (formamide); broken C-C in NC(=O)C1CC(C(F)(F)F)C(=O)O1 362, H-H in [H][H] (hydrogen) 435; formed C-H in O=C1OCCC1C(F)(F)F 408, C-H in NC=O (formamide) 393; ΔH 797 - 801 = -4 kJ/mol